**Computed geometry (gas phase, Å, at the energy minimum)**

18
C5H10O2S
H 1.694 1.712 0.509
C 1.574 1.082 -1.537
H 1.637 0.151 -2.111
O -1.479 -0.322 1.665
O 0.376 1.772 -1.834
H -0.775 -2.217 1.243
H -2.452 -2.061 1.798
C -1.684 -1.621 1.173
H 2.668 0.292 0.127
S -2.214 -1.693 -0.560
C 0.585 -0.109 0.411
H 0.554 -1.111 0.002
H -0.350 1.254 -1.473
H 2.385 1.731 -1.860
C 1.703 0.775 -0.049
H -0.365 1.349 1.608
H -3.477 -1.326 -0.326
C -0.380 0.342 1.215

Structure: OCC/C=C/OCS

18
C5H10O2S
H -0.914 -0.010 -1.378
C -1.555 0.342 -0.572
H 3.058 -0.979 -0.664
H -1.192 1.339 1.388
H 1.143 0.846 1.604
O -1.819 -1.944 0.237
C 2.668 -0.204 -0.014
O 1.271 -0.232 -0.169
C -0.719 0.783 0.589
S 3.440 1.385 -0.409
H 3.174 1.340 -1.719
H -3.177 -0.427 0.624
H -1.136 -1.669 0.855
C -2.509 -0.777 -0.171
H -2.142 1.184 -0.945
H -3.123 -1.070 -1.020
C 0.576 0.507 0.745
H 2.955 -0.416 1.018

Structure: OCC/C=C\OCS

30
C12H13F3O2
H -1.244 1.346 -2.679
O 1.605 0.937 -4.409
F -3.350 0.233 3.747
C 0.486 -1.277 -1.943
C -2.085 0.555 4.033
C 0.989 0.260 1.869
F -2.035 1.883 4.184
H -2.401 -1.520 2.324
H -0.818 0.020 -3.760
O 1.113 -2.042 -1.011
C 0.682 -0.848 1.083
C 0.268 0.041 -1.921
H 0.037 2.183 -4.604
H -0.785 -2.340 0.635
C -1.130 0.076 2.981
H 0.588 0.644 -1.081
H 1.942 0.323 -3.751
C -0.541 -1.489 1.254
C -1.448 -1.029 2.199
C 0.553 1.663 -3.799
H 0.952 2.416 -3.111
H 0.143 -1.894 -2.764
H 1.933 0.772 1.731
C -0.411 0.747 -3.055
H 2.315 -0.535 -0.274
C 1.692 -1.359 0.085
H 0.328 1.586 3.424
H 2.339 -2.094 0.560
F -1.809 0.020 5.232
C 0.091 0.722 2.821

Structure: OCC/C=C/OCc1ccc(C(F)(F)F)cc1

26
C10H13NO2
H 1.590 -3.989 0.255
C 0.013 -1.491 2.049
C -1.753 1.005 -2.271
H -0.498 -0.325 -1.144
C -0.571 3.049 -0.953
H 2.039 -2.054 1.694
C 0.046 -0.243 1.587
H -0.153 -3.740 0.411
H 1.086 -3.275 2.519
C 0.813 -3.234 0.402
C -0.767 0.705 -1.335
H -2.244 0.205 -2.809
H -0.136 3.901 -0.447
N -2.155 2.242 -2.568
C -0.157 1.753 -0.657
H -0.828 -1.758 2.672
H 1.304 -1.561 -0.452
H 1.903 1.792 -0.086
C 0.940 1.535 0.353
H -1.895 4.239 -2.152
O 0.795 -2.338 -0.699
O 1.064 0.189 0.777
C -1.559 3.240 -1.908
H 0.783 2.185 1.219
C 1.053 -2.524 1.728
H -0.715 0.492 1.816

Structure: OCC/C=C\OCc1ccncc1

22
C7H12O3
H -1.069 -5.021 -0.252
C -0.268 2.528 0.756
O -0.400 -3.474 -1.547
H -0.077 2.898 1.764
C -0.106 1.026 0.753
H -0.734 0.563 1.518
H -0.703 -1.052 -1.733
O 2.001 2.985 0.260
H 0.461 4.289 -0.227
H 2.616 3.284 -0.411
H 0.935 0.752 0.938
C -0.392 -0.777 -0.736
C 0.675 3.218 -0.204
O -0.501 0.553 -0.529
H 0.542 2.814 -1.210
H -1.297 2.780 0.496
C 0.037 -1.702 0.128
H 0.371 -1.450 1.124
C 0.093 -3.132 -0.253
C -1.116 -3.950 -0.403
H 1.007 -3.654 0.012
H -2.075 -3.476 -0.242

Structure: OCCCO/C=C/[C@H]1CO1